**Computed reaction energies (isolated molecules, 298.15 K, ±0.5 to 1 kcal/mol)**

reaction	reaction enthalpy (kcal/mol)
CC(C)(C)C1CCC1CC#N + ClCl -> CC(C)(C)C1CCC1(Cl)CC#N + Cl	-29.1
CC(C)(C)C1CCC1CC#N + O -> CC(C)(C)C1CCC1CC(N)=O	-16.3
C=CCCC(=O)S + ClCl -> C=CC(Cl)CC(=O)S + Cl	-29.3
C=CCCC(=O)S + [H][H] -> CCCCC(=O)S	-30.4
CC(N)(C#N)S(C)(=O)=O + ClCl -> CS(=O)(=O)C(N)(C#N)CCl + Cl	-24.6
CC(N)(C#N)S(C)(=O)=O + ClCl -> CC(N)(C#N)S(=O)(=O)CCl + Cl	-21.2
C#Cc1cocc1CC + ClCl -> C#Cc1coc(Cl)c1CC + Cl	-27.1
C#Cc1cocc1CC + ClCl -> C#Cc1c(CC)coc1Cl + Cl	-26.7
C=CC=Cc1cccc(Oc2ccccc2)c1 + C=CC=C -> C=CC1CC=CCC1c1cccc(Oc2ccccc2)c1	-33.5
C=CC=Cc1cccc(Oc2ccccc2)c1 + ClCl -> C=CC=Cc1cccc(Oc2cccc(Cl)c2)c1 + Cl	-29.1
CC(C)(C)C=C(CO)C1CC1 + C -> CC(C)(C)C=CCO + CC1CC1	1.0
CC(C)(C)C=C(CO)C1CC1 + [H][H] -> CCCC(=CC(C)(C)C)CO	-36.6
CSCCP(=O)(O)O + C -> CCSC + CP(=O)(O)O	2.5
CSCCP(=O)(O)O + C -> CCP(=O)(O)O + CSC	4.2
COC(=O)C1CCN(OC)C(=O)C1 + ClCl -> COC(=O)C1CC(=O)N(OC)CC1Cl + Cl	-29.1
COC(=O)C1CCN(OC)C(=O)C1 + C -> COC=O + CON1CCC(C)CC1=O	7.7
O=C(O)C(=O)CCF + O -> O=C(O)C(O)(O)CCF	-8.6
O=C(O)C(=O)CCF + C -> CCC(=O)C(=O)O + CF	3.8
C=CC#CCCCl + [H][H] -> CCC#CCCCl	-28.8
C=CC#CCCCl + Cl -> ClCCC#CCCCl	-12.7
OCc1ccc(CO)o1 + C -> CO + Cc1ccc(CO)o1	3.4
OCc1ccc(CO)o1 + O[N+](=O)[O-] -> O=[N+]([O-])c1cc(CO)oc1CO + O	-29.1